Distorted molecules, calculated forces (eV/Å, ±0.009) and positions (Å). Atoms in the order of the SMILES, hydrogens last

OCC/C=C\c1cccc(S)c1

Energy above the relaxed shape: 11.529 eV

Forces:
O1 -21.914 -6.463 -11.307
C2 -8.351 12.100 0.779
C3 -2.707 0.785 -8.510
C4 3.251 3.717 4.922
C5 -5.912 -7.259 -5.775
C6 1.639 1.543 1.434
C7 9.377 -5.069 -3.562
C8 -7.238 7.189 1.776
C9 2.322 -10.438 -0.802
C10 5.970 6.102 -1.186
S11 -6.988 2.055 2.038
C12 -2.801 -8.304 -0.884
H13 21.036 5.727 9.935
H14 7.398 -10.528 2.317
H15 0.933 -0.977 0.250
H16 -0.424 1.185 2.743
H17 1.543 -2.845 1.648
H18 -0.891 2.264 0.091
H19 6.475 0.192 2.342
H20 -3.802 0.362 1.380
H21 2.165 0.799 -0.373
H22 -2.789 5.567 0.652
H23 0.360 -1.064 -0.114
H24 1.347 3.363 0.203

Positions:
O1 -1.063 -2.492 0.891
C2 -0.808 -3.012 -0.597
C3 -0.079 -1.859 -1.128
C4 1.266 -1.667 -0.815
C5 1.641 -0.374 -0.019
C6 0.860 0.774 0.128
C7 1.528 1.970 0.152
C8 1.041 3.127 0.197
C9 -0.360 3.325 0.528
C10 -1.118 1.975 0.724
S11 -2.607 1.981 1.194
C12 -0.374 0.898 0.637
H13 -0.413 -2.306 1.215
H14 -0.259 -3.640 -0.314
H15 -1.833 -3.050 -1.001
H16 0.059 -2.376 -2.454
H17 -0.712 -0.844 -1.484
H18 1.933 -2.628 -0.805
H19 2.525 -0.546 0.288
H20 2.807 1.874 -0.249
H21 1.361 4.116 0.087
H22 -0.811 4.159 0.656
H23 -2.972 0.733 1.328
H24 -0.952 -0.236 0.715

Bond to hydrogen, length, relaxed length, force on H away from its neighbour:
O1–H13 0.750 0.961 23.953
C2–H14 0.881 1.094 12.861
C2–H15 1.102 1.088 -0.925
C3–H16 1.430 1.094 -3.013
C3–H17 1.248 1.088 -3.566
C4–H18 1.170 1.086 -2.367
C5–H19 0.951 1.085 6.737
C7–H20 1.344 1.082 -4.056
C8–H21 1.045 1.080 1.458
C9–H22 0.957 1.081 6.255
S11–H23 1.307 1.337 0.904
C12–H24 1.275 1.081 -3.589

CP(C)[C@H](Cl)COC(F)(F)F

Energy above the relaxed shape: 1.186 eV

Forces:
C1 2.086 -0.385 -1.744
P2 -0.383 1.670 -1.480
C3 4.650 -6.665 -2.151
C4 -1.213 -0.930 -0.574
Cl5 0.281 0.596 0.333
C6 -0.749 3.386 2.741
O7 1.486 0.710 -1.106
C8 -1.202 1.065 1.481
F9 0.328 -0.357 0.074
F10 1.149 -0.375 -1.141
F11 -0.570 -0.425 0.418
H12 -0.099 -0.359 -0.414
H13 -0.936 -0.541 0.673
H14 -0.064 0.793 1.981
H15 -3.071 5.026 2.318
H16 -1.813 0.622 -0.407
H17 -0.182 -0.092 0.749
H18 -0.134 -0.383 0.036
H19 0.274 -2.942 -0.630
H20 0.158 -0.414 -1.157

Positions:
C1 -2.262 -0.086 -1.922
P2 -0.546 -0.570 -1.216
C3 0.334 1.070 -1.723
C4 -0.889 -0.268 0.566
Cl5 -1.516 1.326 0.989
C6 0.187 -0.792 1.442
O7 1.312 -0.008 1.144
C8 2.437 -0.257 1.815
F9 2.809 -1.517 1.763
F10 2.169 0.043 3.150
F11 3.416 0.517 1.362
H12 -2.559 0.903 -1.555
H13 -2.935 -0.872 -1.698
H14 -2.162 -0.197 -3.080
H15 -0.202 1.794 -1.399
H16 1.413 0.972 -1.330
H17 0.407 1.087 -2.834
H18 -1.757 -0.894 0.743
H19 0.411 -1.771 1.286
H20 -0.072 -0.608 2.531

Bond to hydrogen, length, relaxed length, force on H away from its neighbour:
C1–H12 1.096 1.090 -0.436
C1–H13 1.059 1.089 1.139
C1–H14 1.168 1.089 -2.046
C3–H15 0.957 1.090 6.305
C3–H16 1.153 1.086 -1.889
C3–H17 1.114 1.090 -0.761
C4–H18 1.085 1.091 0.334
C6–H19 1.016 1.091 2.991
C6–H20 1.134 1.090 -1.214

CC(C)/C=N\C(=O)COc1ccccc1

Energy above the relaxed shape: 0.586 eV

Forces:
C1 0.921 0.369 -0.800
C2 -0.278 0.025 1.946
C3 0.997 0.956 0.622
C4 0.986 -0.583 2.585
N5 0.471 0.146 -1.784
C6 -0.139 0.809 -0.384
O7 0.339 -0.852 0.067
C8 0.910 1.313 -1.963
O9 -0.297 -0.261 0.072
C10 -1.080 -2.248 1.511
C11 0.492 2.053 -1.289
C12 -2.107 0.530 0.501
C13 2.830 0.051 -0.770
C14 -3.778 0.156 0.823
C15 2.900 0.176 -0.756
H16 -0.884 -0.060 -0.837
H17 -0.222 -0.785 0.866
H18 0.101 0.078 -0.030
H19 -0.462 0.200 -0.351
H20 -0.465 0.162 -0.449
H21 0.028 -1.085 -0.834
H22 -0.330 0.262 0.167
H23 -0.932 0.258 -0.864
H24 0.447 -0.319 0.565
H25 -1.243 -0.145 1.169
H26 -0.064 0.114 0.045
H27 0.310 -0.510 0.166
H28 -0.992 -0.511 0.565
H29 1.729 -0.857 -0.255
H30 -0.188 0.552 -0.305

Positions:
C1 -0.365 -2.535 -2.109
C2 -0.375 -1.272 -1.301
C3 -0.119 -0.032 -2.116
C4 -1.742 -1.148 -0.633
N5 -2.053 -1.239 0.631
C6 -1.124 -1.543 1.627
O7 -0.549 -2.593 1.718
C8 -0.997 -0.482 2.708
O9 -1.023 0.862 2.183
C10 0.048 1.322 1.444
C11 -0.103 2.551 0.909
C12 0.947 3.113 0.154
C13 2.090 2.398 -0.028
C14 2.281 1.147 0.554
C15 1.172 0.559 1.277
H16 -1.132 -2.501 -2.839
H17 -0.473 -3.423 -1.548
H18 0.574 -2.622 -2.654
H19 0.397 -1.372 -0.511
H20 -0.866 0.081 -2.877
H21 -0.104 0.896 -1.462
H22 0.858 -0.143 -2.614
H23 -2.567 -1.010 -1.276
H24 -0.087 -0.637 3.244
H25 -1.845 -0.527 3.311
H26 -1.034 3.070 1.056
H27 0.779 4.104 -0.286
H28 2.942 2.849 -0.606
H29 3.119 0.567 0.393
H30 1.309 -0.432 1.729

Bond to hydrogen, length, relaxed length, force on H away from its neighbour:
C1–H16 1.059 1.093 1.215
C1–H17 1.056 1.088 1.143
C1–H18 1.089 1.090 0.096
C2–H19 1.109 1.089 -0.590
C3–H20 1.072 1.091 0.660
C3–H21 1.135 1.089 -1.367
C3–H22 1.102 1.090 -0.394
C4–H23 1.055 1.091 1.289
C8–H24 1.067 1.090 0.711
C8–H25 1.042 1.088 1.695
C11–H26 1.076 1.080 0.117
C12–H27 1.097 1.082 -0.575
C13–H28 1.124 1.081 -1.248
C14–H29 1.032 1.081 1.926
C15–H30 1.098 1.079 -0.647